Vibrations (computed, gas phase, harmonic)

**Nc1cnc(Sc2ccc3c(n2)CCOC3)c(S)c1, C13H13N3OS2**

Harmonic vibrations (cm^-1): 11, 26, 42, 80, 110, 122, 170, 187, 198, 230, 260, 296, 297, 311, 318, 351, 382, 391, 422, 430, 458, 465, 472, 484, 526, 562, 570, 615, 625, 655, 692, 696, 747, 751, 761, 829, 877, 885, 896, 904, 919, 947, 967, 975, 1018, 1033, 1069, 1094, 1108, 1124, 1158, 1161, 1174, 1225, 1230, 1237, 1251, 1264, 1270, 1283, 1321, 1326, 1347, 1383, 1416, 1439, 1441, 1461, 1469, 1481, 1499, 1512, 1585, 1612, 1630, 1631, 1668, 2657, 2973, 2991, 3049, 3093, 3100, 3119, 3158, 3169, 3171, 3212, 3574, 3679
Zero-point energy: 639 kJ/mol
Entropy at 298.15 K (vibrations below 60 cm^-1 counted as 60): 548.1 J/(mol K)
Rotational constants (GHz): 0.765, 0.153, 0.150

**CCOc1cnnc(C[C@@H]2CC(C)(C)c3ccccc32)n1, C17H21N3O**

Harmonic vibrations (cm^-1): 14, 28, 45, 66, 77, 101, 107, 124, 150, 177, 200, 212, 242, 252, 262, 285, 300, 321, 328, 372, 380, 394, 450, 462, 489, 498, 545, 550, 566, 597, 623, 653, 705, 729, 753, 769, 773, 796, 819, 839, 860, 884, 903, 916, 917, 948, 956, 961, 985, 997, 1001, 1006, 1038, 1045, 1056, 1081, 1085, 1095, 1118, 1127, 1146, 1151, 1173, 1187, 1197, 1199, 1235, 1244, 1254, 1288, 1303, 1304, 1306, 1332, 1336, 1354, 1366, 1373, 1398, 1400, 1414, 1418, 1432, 1462, 1480, 1486, 1488, 1491, 1495, 1496, 1507, 1508, 1511, 1519, 1526, 1595, 1605, 1630, 1653, 3017, 3023, 3027, 3032, 3053, 3054, 3064, 3086, 3099, 3102, 3106, 3109, 3112, 3120, 3136, 3143, 3170, 3174, 3188, 3202, 3207
Zero-point energy: 930 kJ/mol
Entropy at 298.15 K (vibrations below 60 cm^-1 counted as 60): 594.7 J/(mol K)
Rotational constants (GHz): 0.540, 0.154, 0.148

**NC(=O)/C=N\OC(=O)Cc1ccc(F)cc1, C10H9FN2O3**

Harmonic vibrations (cm^-1): 16, 30, 36, 57, 82, 120, 130, 154, 238, 309, 338, 346, 366, 380, 421, 424, 451, 493, 518, 535, 566, 635, 645, 670, 700, 726, 752, 804, 830, 834, 856, 879, 938, 941, 954, 969, 981, 989, 1036, 1112, 1121, 1153, 1179, 1221, 1267, 1268, 1315, 1323, 1328, 1352, 1403, 1452, 1476, 1553, 1614, 1645, 1659, 1670, 1754, 1838, 3091, 3159, 3182, 3194, 3200, 3217, 3218, 3596, 3740
Zero-point energy: 481 kJ/mol
Entropy at 298.15 K (vibrations below 60 cm^-1 counted as 60): 511.6 J/(mol K)
Rotational constants (GHz): 0.801, 0.283, 0.239

**CSc1nc(CO)co1, C5H7NO2S**

Harmonic vibrations (cm^-1): 55, 82, 121, 152, 170, 227, 301, 354, 388, 447, 495, 638, 702, 740, 750, 782, 950, 979, 989, 1011, 1014, 1069, 1118, 1188, 1217, 1280, 1346, 1363, 1365, 1433, 1468, 1484, 1512, 1544, 1657, 3024, 3066, 3117, 3166, 3170, 3303, 3818
Zero-point energy: 317 kJ/mol
Entropy at 298.15 K (vibrations below 60 cm^-1 counted as 60): 402.7 J/(mol K)
Rotational constants (GHz): 2.785, 0.857, 0.678

**COC(=N)Cc1ccco1, C7H9NO2**

Harmonic vibrations (cm^-1): 34, 49, 89, 154, 198, 262, 312, 332, 385, 553, 611, 628, 682, 750, 772, 825, 863, 880, 900, 908, 925, 964, 1023, 1032, 1106, 1133, 1175, 1187, 1198, 1227, 1243, 1290, 1317, 1410, 1428, 1460, 1484, 1492, 1510, 1551, 1649, 1716, 3059, 3065, 3112, 3140, 3171, 3258, 3270, 3294, 3512
Zero-point energy: 404 kJ/mol
Entropy at 298.15 K (vibrations below 60 cm^-1 counted as 60): 404.7 J/(mol K)
Rotational constants (GHz): 4.295, 0.665, 0.653